Acidities (calculated, gas phase, 298.15 K, ±1.8 kJ/mol)

C#CCC=CC:

ion formed: atom, deprotonation enthalpy (kJ/mol)
- [C-]#CCC=CC: C, 1588

C#CCC=CC#N:

- [C-]#CCC=CC#N: C, 1538